**Calculated enthalpies of isomers of C8H10O2 (gas phase, 298.15 K, ±0.2 kcal/mol)**

isomer             ΔH relative to the lowest isomer listed (kcal/mol)
CO/C(C)=C\c1ccco1  1.8
CO/C(C)=C/c1ccco1  0.0